# Bond lengths and angles of CC(=O)OC/C=C\COC(C)=O, computed (isolated molecules, atoms numbered as in the SMILES, hydrogens last)

bond,length (Å)
C1-C2,1.498
C2=O3,1.205
C2-O4,1.346
O4-C5,1.444
C5-C6,1.494
C6=C7,1.335
C7-C8,1.494
C8-O9,1.446
O9-C10,1.344
C10-C11,1.499
C10=O12,1.205

angle,value (degrees)
C1-C2-O3,125.4
C1-C2-O4,110.9
O3-C2-O4,123.7
C2-O4-C5,115.3
O4-C5-C6,110.3
C5-C6-C7,126.4
C6-C7-C8,126.1
C7-C8-O9,110.7
C8-O9-C10,115.5
O9-C10-C11,110.9
O9-C10-O12,123.7
C11-C10-O12,125.4